## Calculated geometry (isolated molecules, Å, at the energy minimum)

### CS(=O)(=O)CC(=O)Nc1cccc(CO)c1, C10H13NO4S

Rotational constants (GHz): 1.181, 0.207, 0.191

29
CS(=O)(=O)CC(=O)Nc1cccc(CO)c1
O 2.559 -2.602 -0.271
O 4.790 -1.871 -1.075
H 4.178 -1.195 1.614
H -3.167 -2.080 1.482
H 0.820 -1.635 -0.671
H 4.301 0.301 0.647
C 2.712 -0.446 -1.723
H -0.856 1.672 -0.757
C 1.411 0.197 -1.251
C -2.669 -1.257 0.990
C -2.623 1.048 0.299
H 2.701 -0.260 1.243
C -1.370 0.856 -0.276
H -2.550 3.143 -0.115
H -4.086 2.381 -0.518
H -0.951 -2.433 0.458
C 3.683 -0.560 0.884
C -1.423 -1.460 0.414
N 0.495 -0.682 -0.773
H 3.417 0.345 -1.964
C -3.273 -0.007 0.937
H -4.239 0.159 1.391
H 2.550 -1.069 -2.605
O 1.267 1.402 -1.337
C -3.282 2.402 0.216
C -0.769 -0.402 -0.218
O -3.898 2.796 1.431
S 3.495 -1.546 -0.565
H -3.222 2.804 2.113

### C=C/C=C\S, C4H6S

Rotational constants (GHz): 12.392, 1.968, 1.698

11
C=C/C=C\S
H 1.141 0.070 1.230
H -0.594 0.503 -1.318
H 0.930 2.340 -1.763
C -0.492 -1.158 0.841
C 0.212 0.713 -0.623
H -2.234 -2.659 0.598
C 0.328 -0.137 0.546
C 1.045 1.729 -0.880
H -0.337 -1.745 1.733
S -1.859 -1.624 -0.157
H 1.859 1.967 -0.208

### C#Cc1cnccc1CN, C8H8N2

Rotational constants (GHz): 2.009, 1.256, 0.817

18
C#Cc1cnccc1CN
H -1.571 -1.413 -1.260
C -0.131 -1.692 0.939
C 0.302 0.364 -0.356
H 0.908 3.428 0.956
H -0.590 -3.912 1.041
C 0.153 -0.292 0.874
C 0.692 2.369 0.913
H 0.177 -0.053 3.007
C 0.580 1.724 -0.313
N 0.550 1.751 2.088
H 0.501 0.257 -2.471
H 0.711 2.282 -1.231
C -0.378 -2.873 0.989
H -1.844 0.032 -1.954
C 0.136 -0.373 -1.661
N -1.233 -0.774 -1.969
H 0.751 -1.273 -1.646
C 0.287 0.447 2.053

### C#CCc1ccc(-c2ccco2)cc1, C13H10O

Rotational constants (GHz): 2.646, 0.303, 0.273

24
C#CCc1ccc(-c2ccco2)cc1
C 0.587 -1.870 -0.264
H -0.996 -5.601 1.850
C 0.973 -3.332 -0.355
H -0.666 -2.055 1.462
C 0.203 -4.221 0.510
C -0.306 4.349 -0.809
C -0.976 4.393 0.367
H -0.038 5.094 -1.536
C -0.342 2.290 -0.063
H 0.865 -3.667 -1.388
H 2.032 -3.437 -0.107
C 0.806 0.374 -1.148
C -0.551 -0.022 0.794
H -1.440 2.702 1.774
C 1.105 -0.979 -1.204
O 0.088 3.079 -1.089
H -1.208 0.340 1.573
C -1.000 3.050 0.856
C -0.434 -4.951 1.226
C -0.027 0.871 -0.141
H -1.396 5.268 0.829
C -0.246 -1.376 0.734
H 1.751 -1.348 -1.990
H 1.216 1.051 -1.882

### CO[C@H](C)COC(C)=O, C6H12O3

Rotational constants (GHz): 2.293, 1.210, 0.972

21
CO[C@H](C)COC(C)=O
H 0.046 -0.771 2.141
H -0.514 -2.310 -2.032
H 0.071 -2.513 1.838
H 1.049 -2.127 -0.404
O 0.684 1.083 0.454
H 1.592 -1.615 1.979
H -0.024 3.443 1.181
C 0.536 -1.311 0.126
O -0.382 1.753 -1.420
H -0.680 -0.539 -2.198
O -0.823 -1.284 -0.259
H -1.394 2.367 1.416
C 1.260 -0.025 -0.246
H -2.093 -1.529 -1.806
H 1.222 0.164 -1.315
C 0.565 -1.570 1.617
C -0.797 2.879 0.664
C -1.023 -1.418 -1.653
H 2.298 -0.083 0.076
H -1.425 3.544 0.081
C -0.169 1.862 -0.240

### C=CO[C@H](/C=C/[S@@](C)=O)B(O)O, C6H11BO4S

Rotational constants (GHz): 1.017, 0.499, 0.374

23
C=CO[C@H](/C=C/[S@@](C)=O)B(O)O
O 2.231 0.245 1.513
H -0.526 0.850 -1.029
H 0.621 -1.979 -3.444
C -0.314 0.150 -0.226
B 2.198 -0.056 0.190
H -0.951 -0.466 1.719
C -0.794 -2.429 -1.939
C 0.297 -1.839 -2.423
H -1.627 1.669 3.182
O 1.153 -1.009 -1.770
H -0.778 2.714 1.995
H 3.070 -0.082 -1.511
H -2.446 3.109 2.516
C -1.069 0.192 0.867
H -1.154 -2.284 -0.934
H 0.715 -1.689 0.134
O 3.256 0.205 -0.612
S -2.410 1.351 0.943
H -1.359 -3.069 -2.597
C -1.738 2.310 2.309
H 3.065 0.645 1.770
O -2.320 2.205 -0.263
C 0.880 -0.741 -0.390